Bond strengths (computed, isolated molecules, 298.15 K, machine-learned potential, ±0.6 kcal/mol):

C=Cc1ccc(CO)nc1:

bond	radicals formed	bond dissociation enthalpy (kcal/mol)
C-H	C=Cc1ccc([CH]O)nc1 + hydrogen atom, [H]	78.1
C-O	[CH2]c1ccc(C=C)cn1 + hydroxyl radical, [OH]	83.2
C-C	C=Cc1cc[c]nc1 + [CH2]O	98.2
C-H	C=[C]c1ccc(CO)nc1 + hydrogen atom, [H]	103.8
O-H	C=Cc1ccc(C[O])nc1 + hydrogen atom, [H]	106.5
C-H	C=Cc1[c]nc(CO)cc1 + hydrogen atom, [H]	107.8
C-H	C=Cc1[c]cc(CO)nc1 + hydrogen atom, [H]	111.9
C-H	[CH]=Cc1ccc(CO)nc1 + hydrogen atom, [H]	112.2
C-H	C=Cc1c[c]c(CO)nc1 + hydrogen atom, [H]	113.1
C-C	vinyl radical, [CH]=C + OCc1cc[c]cn1	117.3

CC(=O)OCC=Cc1cccc(C)c1:

bond	radicals formed	bond dissociation enthalpy (kcal/mol)
C-O	CC([O])=O + [CH2]C=Cc1cccc(C)c1	69.4
C-H	CC(=O)O[CH]C=Cc1cccc(C)c1 + hydrogen atom, [H]	79.2
C-H	[CH2]c1cccc(C=CCOC(C)=O)c1 + hydrogen atom, [H]	89.6
C-C	methyl radical, [CH3] + Cc1cccc(C=CCO[C]=O)c1	94.0
C-H	[CH2]C(=O)OCC=Cc1cccc(C)c1 + hydrogen atom, [H]	98.6
C-O	acetyl radical, C[C]=O + Cc1cccc(C=CC[O])c1	100.2
C-C	[CH2]OC(C)=O + [CH]=Cc1cccc(C)c1	100.3
C-C	CC(=O)OCC=Cc1c[c]ccc1 + methyl radical, [CH3]	103.3
C-H	CC(=O)OCC=[C]c1cccc(C)c1 + hydrogen atom, [H]	104.2
C-H	CC(=O)OC[C]=Cc1cccc(C)c1 + hydrogen atom, [H]	110.1
C-H	CC(=O)OCC=Cc1[c]c(C)ccc1 + hydrogen atom, [H]	112.3
C-H	CC(=O)OCC=Cc1c[c]cc(C)c1 + hydrogen atom, [H]	112.6
C-H	CC(=O)OCC=Cc1[c]ccc(C)c1 + hydrogen atom, [H]	112.7
C-H	CC(=O)OCC=Cc1cc[c]c(C)c1 + hydrogen atom, [H]	112.8
C-C	[CH]=CCOC(C)=O + Cc1c[c]ccc1	117.0

CC(=O)c1cc2ccc(C#N)cc2o1:

bond	radicals formed	bond dissociation enthalpy (kcal/mol)
C-C	methyl radical, [CH3] + N#Cc1ccc2cc([C]=O)oc2c1	88.0
C-H	[CH2]C(=O)c1cc2ccc(C#N)cc2o1 + hydrogen atom, [H]	95.9
C-C	acetyl radical, C[C]=O + N#Cc1ccc2c[c]oc2c1	105.4
C-H	CC(=O)c1cc2[c]cc(C#N)cc2o1 + hydrogen atom, [H]	114.4
C-H	CC(=O)c1cc2c[c]c(C#N)cc2o1 + hydrogen atom, [H]	115.2
C-H	CC(=O)c1cc2ccc(C#N)[c]c2o1 + hydrogen atom, [H]	117.1
C-H	CC(=O)c1[c]c2ccc(C#N)cc2o1 + hydrogen atom, [H]	121.8
C-C	CC(=O)c1cc2cc[c]cc2o1 + [C]#N	133.4

CN(C=Cc1ccco1)CP(C)C:

bond	radicals formed	bond dissociation enthalpy (kcal/mol)
C-N	C[N]C=Cc1ccco1 + [CH2]P(C)C	56.4
C-N	methyl radical, [CH3] + CP(C)C[N]C=Cc1ccco1	59.6
C-P	[CH2]N(C)C=Cc1ccco1 + C[P]C	62.0
C-P	C[P]CN(C)C=Cc1ccco1 + methyl radical, [CH3]	74.6
C-H	CN([CH]P(C)C)C=Cc1ccco1 + hydrogen atom, [H]	87.2
C-H	[CH2]N(C=Cc1ccco1)CP(C)C + hydrogen atom, [H]	89.9
C-N	C[N]CP(C)C + [CH]=Cc1ccco1	96.5
C-H	[CH2]P(C)CN(C)C=Cc1ccco1 + hydrogen atom, [H]	98.8
C-H	CN(C=[C]c1ccco1)CP(C)C + hydrogen atom, [H]	105.7
C-H	CN([C]=Cc1ccco1)CP(C)C + hydrogen atom, [H]	105.8
C-H	CN(C=Cc1c[c]co1)CP(C)C + hydrogen atom, [H]	119.5
C-H	CN(C=Cc1cc[c]o1)CP(C)C + hydrogen atom, [H]	119.7
C-H	CN(C=Cc1[c]cco1)CP(C)C + hydrogen atom, [H]	119.9
C-C	[CH]=CN(C)CP(C)C + [c]1ccco1	129.0